Computed effects of one substituent (gas phase, 298.15 K, ±0.6 kcal/mol)

Bond dissociation enthalpy

{"substituent": "azido", "molecule": "CC(CS)N=[N+]=[N-]", "product": "C[CH]N=[N+]=[N-] + [CH2]S", "bond_dissociation_enthalpy_kcal_per_mol": 75.3}
{"substituent": "carbamoyl", "molecule": "CC(CS)C(N)=O", "product": "C[CH]C(N)=O + [CH2]S", "bond_dissociation_enthalpy_kcal_per_mol": 77.7}
{"substituent": "mercapto", "molecule": "CC(S)CS", "product": "C[CH]S + [CH2]S", "bond_dissociation_enthalpy_kcal_per_mol": 77.9}
{"substituent": "amino", "molecule": "CC(N)CS", "product": "C[CH]N + [CH2]S", "bond_dissociation_enthalpy_kcal_per_mol": 77.9}
{"substituent": "nitro", "molecule": "CC(CS)[N+](=O)[O-]", "product": "C[CH][N+](=O)[O-] + [CH2]S", "bond_dissociation_enthalpy_kcal_per_mol": 80.4}
{"substituent": "isopropyl", "molecule": "CC(C)C(C)CS", "product": "C[CH]C(C)C + [CH2]S", "bond_dissociation_enthalpy_kcal_per_mol": 81.1}
{"substituent": "methylsulfonyl", "molecule": "CC(CS)S(C)(=O)=O", "product": "C[CH]S(C)(=O)=O + [CH2]S", "bond_dissociation_enthalpy_kcal_per_mol": 83.1}
{"substituent": "acetoxy", "molecule": "CC(=O)OC(C)CS", "product": "C[CH]OC(C)=O + [CH2]S", "bond_dissociation_enthalpy_kcal_per_mol": 83.1}

Hydrolysis of the C(=O)-N bond with O

{"substituent": "vinyl", "molecule": "C=CCC(=O)NCOC(C)=O", "product": "C=CCC(=O)O + CC(=O)OCN", "reaction_enthalpy_kcal_per_mol": 4.8}
{"substituent": "hydroxymethyl", "molecule": "CC(=O)OCNC(=O)CCO", "product": "CC(=O)OCN + O=C(O)CCO", "reaction_enthalpy_kcal_per_mol": 5.3}
{"substituent": "acetyl", "molecule": "CC(=O)CC(=O)NCOC(C)=O", "product": "CC(=O)CC(=O)O + CC(=O)OCN", "reaction_enthalpy_kcal_per_mol": 6.2}
{"substituent": "azido", "molecule": "CC(=O)OCNC(=O)CN=[N+]=[N-]", "product": "CC(=O)OCN + [N-]=[N+]=NCC(=O)O", "reaction_enthalpy_kcal_per_mol": 6.6}
{"substituent": "phenyl", "molecule": "CC(=O)OCNC(=O)Cc1ccccc1", "product": "CC(=O)OCN + O=C(O)Cc1ccccc1", "reaction_enthalpy_kcal_per_mol": 6.6}
{"substituent": "dimethylamino", "molecule": "CC(=O)OCNC(=O)CN(C)C", "product": "CC(=O)OCN + CN(C)CC(=O)O", "reaction_enthalpy_kcal_per_mol": 7.3}
{"substituent": "nitro", "molecule": "CC(=O)OCNC(=O)C[N+](=O)[O-]", "product": "CC(=O)OCN + O=C(O)C[N+](=O)[O-]", "reaction_enthalpy_kcal_per_mol": 7.4}
{"substituent": "cyano", "molecule": "CC(=O)OCNC(=O)CC#N", "product": "CC(=O)OCN + N#CCC(=O)O", "reaction_enthalpy_kcal_per_mol": 7.5}